Heats of reaction (calculated, gas phase, 298.15 K, ±0.6 to 1.2 kcal/mol)

reaction                                                                                               heat of reaction (kcal/mol)
N#CCOc1c(O)ncc2[nH]nnc12 + O → NC(=O)COc1c(O)ncc2[nH]nnc12                                             -23.4
N#CCOc1c(O)ncc2[nH]nnc12 + O[N+](=O)[O-] → N#CCOc1c(O)nc([N+](=O)[O-])c2[nH]nnc12 + O                  -30.5
N#CCSc1ccccc1 + O → NC(=O)CSc1ccccc1                                                                   -21.2
N#CCSc1ccccc1 + O[N+](=O)[O-] → N#CCSc1ccc([N+](=O)[O-])cc1 + O                                        -28.9
N#CCSc1cncc(C=CC(=O)C2CCCOC2)c1 + O → N#CCSc1cncc(CC(O)C(=O)C2CCCOC2)c1                                -8.7
N#CCSc1cncc(C=CC(=O)C2CCCOC2)c1 + Cl → N#CCSc1cncc(CC(Cl)C(=O)C2CCCOC2)c1                              -9.5
N#CCSc1nnn[nH]1 + C → C#N + CCSc1nnn[nH]1                                                              2.5
N#CCSc1nnn[nH]1 + ClCl → N#CC(Cl)Sc1nnn[nH]1 + Cl                                                      -20.7
N#CCc1ccc(NOC(F)(F)F)cn1 + O → NC(=O)Cc1ccc(NOC(F)(F)F)cn1                                             -19.6
N#CCc1ccc(NOC(F)(F)F)cn1 + ClCl → N#CC(Cl)c1ccc(NOC(F)(F)F)cn1 + Cl                                    -22.1
N#CCc1cccnn1 + C → CC#N + Cc1cccnn1                                                                    -0.1
N#CCc1cccnn1 + ClCl → N#CCc1cc(Cl)cnn1 + Cl                                                            -27.8
N#CCc1ncc2c(ncn2Cc2cccc(CN)c2)n1 + O[N+](=O)[O-] → N#CCc1nc([N+](=O)[O-])c2c(ncn2Cc2cccc(CN)c2)n1 + O  -26.3
N#CCc1ncc2c(ncn2Cc2cccc(CN)c2)n1 + O → NCc1cccc(Cn2cnc3nc(CC(N)=O)ncc32)c1                             -20.1
N#CCc1ncns1 + ClCl → N#CC(Cl)c1ncns1 + Cl                                                              -20.1
N#CCc1ncns1 + ClCl → N#CCc1nc(Cl)ns1 + Cl                                                              -26.9
N#CCc1nnns1 + C → CC#N + Cc1nnns1                                                                      -4.3
N#CCc1nnns1 + C → C#N + CCc1nnns1                                                                      3.9
N#CCn1c(CO)nnc1Oc1nnsn1 + C → CO + Cc1nnc(Oc2nnsn2)n1CC#N                                              4.6
N#CCn1c(CO)nnc1Oc1nnsn1 + O → NC(=O)Cn1c(CO)nnc1Oc1nnsn1                                               -25.3
N#CN(O)c1cn[nH]c1Br + O[N+](=O)[O-] → N#CN(O)c1c([N+](=O)[O-])n[nH]c1Br + O                            -23.6
N#CN(O)c1cn[nH]c1Br + O → NC(=O)N(O)c1cn[nH]c1Br                                                       -35.5